Calculated reaction energies (isolated molecules, 298.15 K, machine-learned potential, ±0.03 eV)

reaction: type | heat of reaction (eV) | Gibbs energy of reaction (eV)
N#CC1CCN(c2ccccc2)CC1 + C (methane) -> C#N (hydrogen cyanide) + CC1CCN(c2ccccc2)CC1: exchange of groups with methane | 0.383 | 0.361
CN(C[N+](=O)[O-])C(=O)CCl + C (methane) -> CC(=O)N(C)C[N+](=O)[O-] + CCl (chloromethane): exchange of groups with methane | -0.020 | -0.087
CC(=O)NC=CC=O + O (water) -> CC(=O)NC=CC(O)O: hydration of the carbonyl group | 0.125 | 0.577
COC1CCCC(Cl)O1 + O (water) -> COC1CCCC(O)O1 + Cl (hydrogen chloride): exchange of chlorine for hydroxyl | 0.044 | 0.067